Calculated positions (Å) and forces (meV/Å, ±9), one bond to hydrogen stretched or pressed. Atoms in the order of the SMILES, hydrogens last

molecule,bond,relaxed length (Å),length (Å),"force on H, away from its neighbour (meV/Å)",energy above the relaxed shape (meV)
CS(=O)(=O)[C@@H]1CCC=C[C@H]1c1ccc(Cl)cc1,C10–H28,1.094,1.422,-4302,962
C=C(C)/C=C/[C@@H](O)c1cccs1,C1–H13,1.081,1.406,-4763,1043
c1nn[nH]c1[C@@H]1CO1,C7–H12,1.081,1.190,-2753,166
CC/C(S)=N/O,C2–H11,1.091,1.004,3674,147
COc1ccc(/C=C\[C@@H]2C[C@H]2F)cc1,C9–H22,1.082,0.994,3933,158
N#CC/C=C/C=C/C=C\c1ccncc1,C3–H16,1.091,1.201,-2594,158
C=C[C@@H](N/C=C\[Si](C)(C)C)C(C)=O,C12–H31,1.090,0.960,6387,367

**CS(=O)(=O)[C@@H]1CCC=C[C@H]1c1ccc(Cl)cc1**

{"atoms": ["C", "S", "O", "O", "C", "C", "C", "C", "C", "C", "C", "C", "C", "C", "Cl", "C", "C", "H", "H", "H", "H", "H", "H", "H", "H", "H", "H", "H", "H", "H", "H", "H"],
 "positions": [[-1.975, 0.608, -1.697], [-1.931, 1.286, -0.065], [-3.28, 1.246, 0.427], [-1.227, 2.539, -0.11], [-0.963, 0.129, 0.924], [-1.395, 0.256, 2.384], [-0.762, -0.862, 3.203], [0.694, -1.028, 2.885], [1.277, -0.467, 1.824], [0.548, 0.362, 0.792], [1.069, 0.067, -0.596], [1.092, -1.242, -1.08], [1.521, -1.519, -2.372], [1.942, -0.472, -3.183], [2.478, -0.807, -4.795], [1.946, 0.835, -2.719], [1.507, 1.096, -1.425], [-2.623, 1.281, -2.255], [-2.417, -0.383, -1.653], [-0.98, 0.585, -2.128], [-1.229, -0.864, 0.55], [-2.479, 0.225, 2.457], [-1.065, 1.226, 2.762], [-1.287, -1.805, 3.021], [-0.883, -0.65, 4.266], [1.293, -1.626, 3.56], [2.338, -0.605, 1.656], [0.783, 1.74, 1.052], [0.772, -2.056, -0.442], [1.536, -2.531, -2.75], [2.28, 1.635, -3.364], [1.477, 2.116, -1.065]],
 "forces": [[-9.0, -3.0, 23.0], [1.0, 116.0, -48.0], [13.0, -19.0, 7.0], [-93.0, -12.0, -33.0], [161.0, 345.0, 124.0], [-16.0, -15.0, 28.0], [29.0, 0.0, -22.0], [-94.0, 1.0, 29.0], [-13.0, 326.0, -121.0], [642.0, 3140.0, 782.0], [41.0, 359.0, 118.0], [-23.0, -24.0, 46.0], [12.0, 8.0, -33.0], [1.0, -1.0, 8.0], [0.0, -7.0, 1.0], [-19.0, -5.0, 18.0], [31.0, 1.0, -107.0], [5.0, 5.0, -6.0], [-8.0, -11.0, -3.0], [14.0, 5.0, -6.0], [47.0, -14.0, -26.0], [-4.0, -4.0, -3.0], [8.0, -4.0, -25.0], [1.0, -9.0, 3.0], [-3.0, 2.0, 15.0], [12.0, -18.0, -13.0], [3.0, 18.0, -12.0], [-740.0, -4164.0, -790.0], [1.0, -10.0, 7.0], [-4.0, 9.0, 18.0], [1.0, 1.0, 1.0], [2.0, -18.0, 19.0]]}

**C=C(C)/C=C/[C@@H](O)c1cccs1**

{"atoms": ["C", "C", "C", "C", "C", "C", "O", "C", "C", "C", "C", "S", "H", "H", "H", "H", "H", "H", "H", "H", "H", "H", "H", "H"],
 "positions": [[-2.928, -2.628, -0.43], [-1.902, -1.885, -0.872], [-1.07, -2.313, -2.043], [-1.576, -0.632, -0.195], [-0.575, 0.181, -0.55], [-0.224, 1.45, 0.164], [-1.177, 1.68, 1.192], [1.177, 1.415, 0.705], [2.144, 2.372, 0.569], [3.349, 2.042, 1.247], [3.266, 0.838, 1.885], [1.738, 0.099, 1.661], [-3.698, -2.217, 0.672], [-3.191, -3.562, -0.906], [-1.109, -1.571, -2.841], [-0.023, -2.425, -1.756], [-1.421, -3.263, -2.438], [-2.192, -0.356, 0.652], [0.065, -0.058, -1.39], [-0.254, 2.277, -0.558], [-0.826, 2.368, 1.761], [1.994, 3.276, -0.003], [4.231, 2.663, 1.259], [4.022, 0.344, 2.471]],
 "forces": [[-2161.0, 1259.0, 3180.0], [-225.0, 218.0, 411.0], [-10.0, -81.0, -1.0], [39.0, 36.0, -4.0], [24.0, -16.0, -35.0], [3.0, 50.0, 8.0], [-2.0, -9.0, -2.0], [-41.0, -39.0, -1.0], [19.0, 28.0, -13.0], [31.0, 19.0, -1.0], [1.0, -28.0, 9.0], [1.0, 2.0, 6.0], [2610.0, -1390.0, -3734.0], [-212.0, -11.0, 200.0], [-22.0, 16.0, -6.0], [-29.0, -1.0, 17.0], [1.0, -18.0, -23.0], [-15.0, -29.0, -6.0], [5.0, 7.0, 0.0], [-1.0, -16.0, 2.0], [2.0, -3.0, -6.0], [-3.0, 1.0, 2.0], [-11.0, -3.0, 1.0], [-3.0, 6.0, -3.0]]}

**c1nn[nH]c1[C@@H]1CO1**

{"atoms": ["C", "N", "N", "N", "C", "C", "C", "O", "H", "H", "H", "H", "H"],
 "positions": [[-1.569, -0.509, 0.886], [-1.925, -1.794, 0.603], [-0.957, -2.368, -0.05], [0.014, -1.454, -0.196], [-0.317, -0.278, 0.375], [0.578, 0.888, 0.334], [1.042, 1.441, -0.942], [1.894, 0.607, -0.15], [-2.222, 0.151, 1.426], [0.89, -1.699, -0.625], [0.54, 1.544, 1.193], [1.369, 2.584, -0.996], [0.691, 0.992, -1.862]],
 "forces": [[-5.0, -1.0, 6.0], [15.0, 11.0, -5.0], [-4.0, 6.0, 1.0], [1.0, -25.0, -1.0], [-23.0, 12.0, 7.0], [-16.0, 51.0, 15.0], [786.0, 2435.0, 0.0], [-24.0, 72.0, -89.0], [0.0, -3.0, -2.0], [12.0, 2.0, -10.0], [-2.0, 6.0, 10.0], [-768.0, -2642.0, 99.0], [29.0, 74.0, -31.0]]}

**CC/C(S)=N/O**

{"atoms": ["C", "C", "C", "S", "N", "O", "H", "H", "H", "H", "H", "H", "H"],
 "positions": [[1.16, 0.004, -1.5], [0.914, -0.59, -0.116], [-0.395, -0.155, 0.473], [-1.837, -0.763, -0.323], [-0.358, 0.623, 1.487], [-1.64, 0.977, 1.941], [2.119, -0.333, -1.891], [0.385, -0.294, -2.203], [1.172, 1.091, -1.452], [1.694, -0.279, 0.578], [0.928, -1.593, -0.163], [-2.702, -0.149, 0.489], [-1.44, 1.55, 2.683]],
 "forces": [[7.0, 86.0, 15.0], [-42.0, 3451.0, 185.0], [11.0, 80.0, 17.0], [4.0, -17.0, -14.0], [-4.0, 11.0, 11.0], [-15.0, -5.0, -17.0], [1.0, -1.0, 4.0], [-8.0, -11.0, -8.0], [4.0, -8.0, -18.0], [-9.0, 71.0, -3.0], [54.0, -3668.0, -200.0], [-7.0, 8.0, 11.0], [5.0, 3.0, 16.0]]}

**COc1ccc(/C=C\[C@@H]2C[C@H]2F)cc1**

{"atoms": ["C", "O", "C", "C", "C", "C", "C", "C", "C", "C", "C", "F", "C", "C", "H", "H", "H", "H", "H", "H", "H", "H", "H", "H", "H", "H", "H"],
 "positions": [[-4.164, 1.661, -0.873], [-3.885, 0.96, 0.323], [-2.587, 0.635, 0.556], [-2.333, -0.037, 1.753], [-1.042, -0.403, 2.079], [0.036, -0.13, 1.223], [1.389, -0.532, 1.628], [2.408, -0.895, 0.835], [2.365, -1.04, -0.633], [3.534, -1.677, -1.368], [3.269, -0.226, -1.503], [2.755, 0.213, -2.694], [-0.236, 0.557, 0.041], [-1.532, 0.94, -0.298], [-3.882, 1.075, -1.749], [-5.236, 1.828, -0.879], [-3.647, 2.622, -0.897], [-3.162, -0.255, 2.411], [-0.856, -0.918, 3.012], [1.565, -0.55, 2.698], [3.351, -1.141, 1.31], [1.473, -1.213, -1.037], [3.294, -2.293, -2.22], [4.392, -1.983, -0.787], [3.932, 0.503, -1.061], [0.573, 0.834, -0.62], [-1.696, 1.48, -1.218]],
 "forces": [[-5.0, 21.0, 4.0], [6.0, -8.0, -2.0], [-9.0, 20.0, -7.0], [-26.0, -12.0, 11.0], [35.0, -4.0, -9.0], [-39.0, 6.0, 15.0], [38.0, -18.0, -2.0], [34.0, 15.0, 44.0], [3386.0, 670.0, 1515.0], [42.0, 35.0, 45.0], [86.0, 22.0, 31.0], [-15.0, -11.0, 19.0], [9.0, 6.0, -6.0], [3.0, -6.0, -6.0], [4.0, -5.0, -2.0], [1.0, -2.0, -1.0], [-5.0, -12.0, -3.0], [11.0, 4.0, -9.0], [-2.0, -1.0, 7.0], [-4.0, 2.0, -10.0], [9.0, 6.0, 13.0], [-3528.0, -686.0, -1596.0], [-14.0, -14.0, -20.0], [-18.0, 4.0, -18.0], [-10.0, -20.0, -15.0], [8.0, -2.0, -5.0], [0.0, -4.0, 4.0]]}

**N#CC/C=C/C=C/C=C\c1ccncc1**

{"atoms": ["N", "C", "C", "C", "C", "C", "C", "C", "C", "C", "C", "C", "N", "C", "C", "H", "H", "H", "H", "H", "H", "H", "H", "H", "H", "H", "H"],
 "positions": [[-2.945, 1.272, -4.03], [-2.181, 0.499, -4.42], [-1.204, -0.483, -4.886], [-0.268, -0.947, -3.805], [-0.272, -0.512, -2.538], [0.659, -0.988, -1.538], [0.674, -0.54, -0.267], [1.639, -1.001, 0.707], [1.707, -0.657, 2.009], [0.767, 0.198, 2.745], [1.247, 1.095, 3.701], [0.354, 1.904, 4.389], [-0.969, 1.871, 4.21], [-1.428, 0.992, 3.316], [-0.617, 0.144, 2.571], [-1.803, -1.416, -5.347], [-0.641, -0.041, -5.709], [0.458, -1.689, -4.116], [-0.997, 0.233, -2.229], [1.376, -1.743, -1.842], [-0.039, 0.219, 0.029], [2.414, -1.658, 0.326], [2.555, -1.016, 2.58], [2.309, 1.172, 3.897], [0.716, 2.612, 5.123], [-2.502, 0.959, 3.19], [-1.063, -0.565, 1.89]],
 "forces": [[-22.0, 37.0, 16.0], [6.0, -128.0, -57.0], [-1149.0, -1818.0, -819.0], [-47.0, -78.0, -128.0], [-4.0, 4.0, 37.0], [-14.0, 28.0, 2.0], [31.0, -19.0, -3.0], [15.0, -2.0, 34.0], [-10.0, -9.0, -44.0], [-9.0, -1.0, 18.0], [7.0, 16.0, -3.0], [24.0, -26.0, -6.0], [-26.0, 1.0, 6.0], [12.0, 1.0, -11.0], [18.0, 17.0, 9.0], [1278.0, 2028.0, 991.0], [-45.0, -77.0, -51.0], [-9.0, 11.0, 6.0], [-13.0, 10.0, 11.0], [16.0, -15.0, -9.0], [-17.0, 15.0, 3.0], [-13.0, 6.0, 3.0], [-4.0, 2.0, -1.0], [-20.0, 0.0, -4.0], [1.0, 2.0, -1.0], [-5.0, 1.0, 6.0], [-2.0, -5.0, -8.0]]}

**C=C[C@@H](N/C=C\[Si](C)(C)C)C(C)=O**

{"atoms": ["C", "C", "C", "N", "C", "C", "Si", "C", "C", "C", "C", "C", "O", "H", "H", "H", "H", "H", "H", "H", "H", "H", "H", "H", "H", "H", "H", "H", "H", "H", "H", "H"],
 "positions": [[1.178, 3.322, -2.243], [0.197, 2.49, -1.9], [0.385, 1.012, -1.707], [-0.016, 0.601, -0.386], [0.809, 0.875, 0.689], [0.832, 0.206, 1.858], [-0.186, -1.282, 2.301], [0.084, -2.674, 1.075], [-2.007, -0.852, 2.319], [0.345, -1.851, 3.999], [-0.41, 0.2, -2.731], [-0.275, 0.602, -4.171], [-1.098, -0.732, -2.379], [2.186, 2.96, -2.409], [1.005, 4.382, -2.361], [-0.803, 2.862, -1.707], [1.44, 0.774, -1.919], [-0.494, -0.289, -0.391], [1.436, 1.746, 0.53], [1.511, 0.612, 2.6], [-0.445, -3.571, 1.401], [-0.276, -2.433, 0.073], [1.145, -2.919, 0.995], [-2.617, -1.732, 2.532], [-2.22, -0.1, 3.078], [-2.328, -0.45, 1.356], [1.397, -2.135, 4.005], [-0.237, -2.715, 4.325], [0.208, -1.058, 4.736], [-0.641, -0.198, -4.807], [-0.792, 1.396, -4.326], [0.759, 0.846, -4.414]],
 "forces": [[39.0, -8.0, -12.0], [-33.0, 6.0, 1.0], [30.0, -7.0, 13.0], [5.0, -8.0, 0.0], [-31.0, -8.0, 4.0], [17.0, 11.0, -7.0], [2.0, -6.0, -5.0], [28.0, 6.0, -35.0], [-3.0, -10.0, -38.0], [-26.0, 1.0, 16.0], [46.0, -127.0, 9.0], [3322.0, -4992.0, 947.0], [-3.0, 16.0, 21.0], [-24.0, 9.0, 2.0], [-3.0, -1.0, 0.0], [4.0, 1.0, 0.0], [-21.0, 3.0, 7.0], [6.0, 12.0, 1.0], [14.0, 7.0, -1.0], [-8.0, -6.0, -6.0], [-7.0, -5.0, 3.0], [4.0, -4.0, 20.0], [-26.0, 5.0, 7.0], [1.0, 1.0, 5.0], [-8.0, 19.0, 16.0], [6.0, -7.0, 19.0], [19.0, -6.0, -1.0], [7.0, 11.0, -6.0], [-1.0, -7.0, -2.0], [63.0, -72.0, 30.0], [-3445.0, 5278.0, -1036.0], [24.0, -108.0, 30.0]]}